One bond to hydrogen stretched or pressed, calculated positions (bohr) and forces (hartree/bohr, ±0.00018). Atoms in the order of the SMILES, hydrogens last

molecule                 bond    relaxed length (bohr)  length (bohr)  force on H, away from its neighbour (hartree/bohr)  energy above the relaxed shape (hartree)
COC/C=C/C=C\C=C/CC(=O)O  C7–H22  2.046                  1.802          0.1274                                              0.0137
C=CCC[C@@H](C)ON=O       C4–H15  2.063                  1.898          0.0717                                              0.0055

**COC/C=C/C=C\C=C/CC(=O)O**

atom x y z Fx Fy Fz
C1 0.895 6.500 -7.174 -0.0002 0.0001 -0.0001
O2 0.200 4.487 -5.577 0.0004 0.0001 0.0003
C3 -1.375 2.760 -6.832 -0.0003 -0.0002 -0.0006
C4 -2.023 0.596 -5.150 0.0004 0.0003 0.0007
C5 -1.188 0.317 -2.775 -0.0008 -0.0005 -0.0012
C6 -1.877 -1.837 -1.233 0.0013 0.0026 -0.0008
C7 -1.110 -2.290 1.160 0.0414 0.1016 -0.0540
C8 0.556 -0.691 2.631 0.0012 0.0022 -0.0003
C9 1.293 -1.181 5.011 -0.0003 0.0000 -0.0010
C10 0.506 -3.462 6.493 -0.0006 0.0000 -0.0004
C11 2.052 -3.840 8.847 0.0011 0.0001 0.0007
O12 3.622 -2.423 9.677 -0.0007 -0.0004 -0.0004
O13 1.448 -6.037 9.995 -0.0004 0.0001 -0.0006
H14 2.104 7.755 -6.092 -0.0001 -0.0001 0.0002
H15 -0.766 7.546 -7.823 0.0000 0.0000 0.0001
H16 1.931 5.814 -8.826 0.0001 0.0000 -0.0002
H17 -0.437 2.053 -8.546 -0.0001 0.0000 0.0001
H18 -3.117 3.705 -7.458 0.0001 0.0000 0.0000
H19 -3.259 -0.820 -5.969 0.0000 0.0000 0.0000
H20 0.040 1.756 -2.006 0.0002 0.0001 0.0001
H21 -3.128 -3.202 -2.111 -0.0001 -0.0003 0.0002
H22 -1.723 -3.788 1.952 -0.0431 -0.1059 0.0562
H23 1.254 1.020 1.759 0.0001 0.0001 0.0004
H24 2.536 0.124 5.973 0.0000 0.0000 0.0001
H25 0.628 -5.195 5.384 -0.0001 0.0000 0.0000
H26 -1.466 -3.329 7.102 0.0001 0.0000 0.0000
H27 2.494 -6.135 11.484 0.0003 0.0000 0.0006

**C=CCC[C@@H](C)ON=O**

atom x y z Fx Fy Fz
C1 0.142 4.686 2.245 -0.0001 -0.0001 0.0002
C2 1.947 3.236 1.257 0.0000 -0.0005 0.0006
C3 2.384 0.528 1.954 -0.0007 0.0021 -0.0006
C4 1.970 -1.263 -0.275 -0.0157 0.0628 -0.0189
C5 -0.717 -1.251 -1.268 -0.0008 0.0017 -0.0009
C6 -1.084 -2.965 -3.528 0.0002 0.0005 0.0002
O7 -2.308 -2.115 0.780 0.0003 -0.0001 0.0001
N8 -4.624 -0.806 0.743 0.0004 0.0001 -0.0003
O9 -5.964 -1.516 2.364 -0.0004 -0.0001 0.0004
H10 -1.129 3.958 3.675 0.0001 0.0001 -0.0002
H11 -0.110 6.627 1.665 0.0000 0.0000 0.0000
H12 3.183 4.022 -0.181 0.0000 -0.0001 0.0000
H13 1.132 0.003 3.505 0.0002 -0.0001 -0.0002
H14 4.322 0.294 2.623 0.0001 -0.0001 0.0002
H15 2.421 -3.036 0.229 0.0171 -0.0669 0.0195
H16 3.220 -0.744 -1.837 -0.0006 0.0013 0.0000
H17 -1.303 0.674 -1.713 -0.0002 -0.0001 -0.0001
H18 -3.044 -2.929 -4.151 0.0000 -0.0001 0.0000
H19 0.108 -2.345 -5.089 -0.0001 -0.0001 0.0001
H20 -0.583 -4.902 -3.046 0.0001 -0.0003 0.0000